## Reaction enthalpies from bond strengths, calculated (gas phase, 298.15 K, bond dissociation enthalpies in kJ/mol, ±2 kJ/mol)

O=Cc1cocc1S + chlorine, ClCl → hydrogen chloride, Cl + O=Cc1coc(Cl)c1S: ΔH -110 kJ/mol
  broken: H-C in O=Cc1cocc1S 508, Cl-Cl in chlorine, ClCl 242
  formed: H-Cl in hydrogen chloride, Cl 431, C-Cl in O=Cc1coc(Cl)c1S 429